Conformers, computed (gas phase, atoms numbered as in the SMILES, hydrogens last, ±0.004 eV)

CC(=O)N[C@H](c1nnc(N)o1)[C@@]1(Cl)CC[C@H](OCC(C)(C)C)C1:

conformer: shape, relative energy (eV)
- 1: C1-C2-N4-C5 172°; C2-N4-C5-C6 -129°; N4-C5-C6-N7 -28°; N8-C9-N10-H29 19°; N4-C5-C12-Cl13 -175°, 0.000
- 2: C1-C2-N4-C5 172°; C2-N4-C5-C6 -136°; N4-C5-C6-N7 -30°; N8-C9-N10-H29 152°; N4-C5-C12-Cl13 -176°, 0.012
- 3: C1-C2-N4-C5 169°; C2-N4-C5-C6 -135°; N4-C5-C6-N7 -29°; N8-C9-N10-H29 -18°; N4-C5-C12-Cl13 -176°, 0.013
- 4: C1-C2-N4-C5 170°; C2-N4-C5-C6 -133°; N4-C5-C6-N7 -34°; N8-C9-N10-H29 -151°; N4-C5-C12-Cl13 179°, 0.064
- 5: C1-C2-N4-C5 170°; C2-N4-C5-C6 -127°; N4-C5-C6-N7 -7°; N8-C9-N10-H29 148°; N4-C5-C12-Cl13 68°, 0.074

COCC(C)(C)[C@H]1C[C@H]2CCC[C@H](N(C)C)[C@]21N:

- 1: C1-O2-C3-C4 -176°; O2-C3-C4-C5 -174°; C3-C4-C7-C8 -168°; C12-C13-N14-C15 -51°; C13-C17-N18-H47 -153°, 0.000
- 2: C1-O2-C3-C4 -178°; O2-C3-C4-C5 60°; C3-C4-C7-C8 73°; C12-C13-N14-C15 -56°; C13-C17-N18-H47 -53°, 0.061
- 3: C1-O2-C3-C4 -178°; O2-C3-C4-C5 -60°; C3-C4-C7-C8 -174°; C12-C13-N14-C15 77°; C13-C17-N18-H47 -164°, 0.065
- 4: C1-O2-C3-C4 177°; O2-C3-C4-C5 -174°; C3-C4-C7-C8 -54°; C12-C13-N14-C15 -49°; C13-C17-N18-H47 -161°, 0.079

COCC(C)(C)[C@H]1C[C@H]2CCC[C@@H](N(C)C)[C@@]21N:

- 1: C1-O2-C3-C4 180°; O2-C3-C4-C5 -47°; C3-C4-C7-C8 -161°; C12-C13-N14-C15 38°; C13-C17-N18-H47 44°; C8 on C9 equatorial; N14 on C13 equatorial; N18 on C17 axial; C7 on C17 equatorial; hydrogen bond N18-H···O2 2.07 Å, 0.000
- 2: C1-O2-C3-C4 178°; O2-C3-C4-C5 -65°; C3-C4-C7-C8 -72°; C12-C13-N14-C15 -80°; C13-C17-N18-H47 -176°; C8 on C9 equatorial; N14 on C13 equatorial; N18 on C17 axial; C7 on C17 equatorial; hydrogen bond N18-H···O2 2.09 Å, 0.001
- 3: C1-O2-C3-C4 177°; O2-C3-C4-C5 158°; C3-C4-C7-C8 -63°; C12-C13-N14-C15 -84°; C13-C17-N18-H47 -77°; C8 on C9 equatorial; N14 on C13 equatorial; N18 on C17 axial; C7 on C17 equatorial; hydrogen bond N18-H···O2 1.96 Å, 0.043
- 4: C1-O2-C3-C4 -171°; O2-C3-C4-C5 172°; C3-C4-C7-C8 176°; C12-C13-N14-C15 -21°; C13-C17-N18-H47 58°; C8 on C9 equatorial; N14 on C13 equatorial; N18 on C17 axial; C7 on C17 equatorial, 0.067
- 5: C1-O2-C3-C4 -179°; O2-C3-C4-C5 -60°; C3-C4-C7-C8 78°; C12-C13-N14-C15 -146°; C13-C17-N18-H47 59°; C8 on C9 equatorial; N14 on C13 equatorial; N18 on C17 axial; C7 on C17 equatorial, 0.079

COCC(=O)N[C@](N)(OC#N)[C@H](N)c1nnn[nH]1:

- 1: C1-O2-C3-C4 85°; O2-C3-C4-O5 -165°; C3-C4-N6-C7 179°; C4-N6-C7-N8 -148°; N6-C7-N8-H25 73°; hydrogen bond N8-H···N15 2.25 Å; hydrogen bond N13-H···O5 1.98 Å, 0.000
- 2: C1-O2-C3-C4 176°; O2-C3-C4-O5 176°; C3-C4-N6-C7 -177°; C4-N6-C7-N8 41°; N6-C7-N8-H25 77°; hydrogen bond N6-H···O2 2.03 Å; hydrogen bond N8-H···N15 2.21 Å; hydrogen bond N8-H···O5 2.13 Å, 0.142
- 3: C1-O2-C3-C4 179°; O2-C3-C4-O5 -179°; C3-C4-N6-C7 174°; C4-N6-C7-N8 -86°; N6-C7-N8-H25 -53°; hydrogen bond N6-H···O2 2.04 Å; hydrogen bond N13-H···O5 2.26 Å; hydrogen bond N18-H···O5 1.94 Å, 0.160
- 4: C1-O2-C3-C4 88°; O2-C3-C4-O5 -167°; C3-C4-N6-C7 175°; C4-N6-C7-N8 -36°; N6-C7-N8-H25 -51°; hydrogen bond N6-H···O2 2.11 Å; hydrogen bond N18-H···O5 1.81 Å, 0.187
- 5: C1-O2-C3-C4 -177°; O2-C3-C4-O5 -174°; C3-C4-N6-C7 178°; C4-N6-C7-N8 -43°; N6-C7-N8-H25 -38°, 0.194

Cl[C@H]1CC[C@@H]2CC[C@@H]21:

- 1: differs in other angles, 0.000
- 2: differs in other angles, 0.144

CCO[C@H](CO)c1ccc(OC(=O)N(N)c2cnon2)cc1:

- 1: C1-C2-O3-C4 180°; C2-O3-C4-C5 -166°; O3-C4-C5-O6 59°; C4-C5-O6-H31 -51°; O3-C4-C7-C8 40°, 0.000
- 2: C1-C2-O3-C4 -179°; C2-O3-C4-C5 -168°; O3-C4-C5-O6 -56°; C4-C5-O6-H31 55°; O3-C4-C7-C8 -145°, 0.063
- 3: C1-C2-O3-C4 68°; C2-O3-C4-C5 -175°; O3-C4-C5-O6 -55°; C4-C5-O6-H31 55°; O3-C4-C7-C8 -137°, 0.121
- 4: C1-C2-O3-C4 -71°; C2-O3-C4-C5 -148°; O3-C4-C5-O6 59°; C4-C5-O6-H31 -53°; O3-C4-C7-C8 -148°, 0.180
- 5: C1-C2-O3-C4 74°; C2-O3-C4-C5 -170°; O3-C4-C5-O6 178°; C4-C5-O6-H31 65°; O3-C4-C7-C8 37°, 0.202